Geometry and vibrations of O=C(C/C(=C\c1c[nH]cn1)c1ncco1)[C@@H]1CC[C@@H]2CC[C@@H]2NC1, C18H22N4O2, calculated (isolated molecules, Å, at the energy minimum)

46
O=C(C/C(=C\c1c[nH]cn1)c1ncco1)[C@@H]1CC[C@@H]2CC[C@@H]2NC1 C18H22N4O2
C -0.66 -2.50 -1.01
O -1.59 0.71 -0.23
H -2.56 5.16 0.06
H 1.19 -0.23 0.88
H -0.81 0.01 2.29
H -2.44 -1.13 0.90
C 0.38 4.02 0.00
C 1.54 3.16 -0.11
N 0.59 5.35 0.33
H -1.19 -3.47 2.13
C -0.60 5.90 0.37
C 1.63 1.93 -0.66
H -0.01 -1.55 2.45
C -0.97 3.79 -0.15
N 3.20 0.14 -1.30
C -0.61 -0.94 1.77
H -3.02 -4.83 -0.86
H 0.89 0.47 -2.01
N -1.57 4.99 0.08
H 5.08 -0.91 -1.43
N -1.88 -1.62 1.59
C 5.02 0.97 -0.32
O 3.98 1.82 -0.08
H -0.82 6.93 0.59
H 5.97 1.23 0.10
C -0.40 0.45 -0.31
H 1.07 -2.59 0.28
C -1.79 -3.03 1.32
C 0.24 -0.63 0.53
H -4.02 -3.07 1.34
H -3.26 -4.65 1.60
H -0.74 -4.40 -0.03
H -0.16 1.90 -1.85
C -2.83 -3.86 -0.41
H -0.36 -3.00 -1.93
C -1.36 -3.50 -0.11
C 2.92 1.26 -0.70
H -3.31 -3.09 -1.03
C -3.16 -3.70 1.09
H 1.29 -1.55 -1.10
C 0.56 -1.86 -0.35
C 0.48 1.20 -1.31
H 2.45 3.61 0.27
H -1.37 -1.72 -1.30
C 4.55 -0.06 -1.06
H -1.53 2.89 -0.36

Vibrational wavenumbers, cm⁻¹: 14, 26, 37, 45, 60, 71, 76, 97, 109, 133, 152, 201, 205, 230, 249, 271, 287, 323, 338, 344, 371, 389, 414, 425, 465, 517, 549, 564, 574, 619, 630, 661, 661, 694, 711, 722, 736, 741, 755, 768, 796, 818, 834, 842, 855, 866, 873, 890, 911, 929, 936, 942, 946, 950, 955, 962, 969, 994, 998, 1044, 1046, 1065, 1080, 1112, 1115, 1120, 1130, 1136, 1142, 1150, 1171, 1176, 1189, 1194, 1229, 1232, 1237, 1241, 1262, 1265, 1277, 1280, 1284, 1300, 1304, 1314, 1318, 1344, 1366, 1380, 1381, 1384, 1392, 1399, 1420, 1430, 1463, 1472, 1480, 1482, 1497, 1501, 1503, 1510, 1530, 1552, 1573, 1595, 1684, 1736, 3015, 3022, 3027, 3031, 3032, 3050, 3054, 3056, 3066, 3070, 3074, 3094, 3111, 3116, 3130, 3190, 3263, 3267, 3274, 3306, 3541, 3673
Zero-point energy: 10.505 eV
Entropy at 298.15 K (vibrations below 60 cm^-1 counted as 60): 629.1 J/(mol K)
Rotational constants (GHz): 0.315, 0.158, 0.114